Bond lengths and angles, computed (isolated molecules, atoms numbered as in the SMILES, hydrogens last)

C[C@@]12CCC[C@@H]1C[C@@H]1[C@@H](C(F)F)O[C@H](Cl)N[C@@H]1C2:

| bond | length (Å) |
| --- | --- |
| C1-C2 | 1.528 |
| C2-C3 | 1.546 |
| C3-C4 | 1.527 |
| C4-C5 | 1.525 |
| C5-C6 | 1.531 |
| C6-C7 | 1.524 |
| C7-C8 | 1.524 |
| C8-C9 | 1.528 |
| C9-C10 | 1.513 |
| C10-F11 | 1.355 |
| C10-F12 | 1.359 |
| C9-O13 | 1.428 |
| O13-C14 | 1.373 |
| C14-Cl15 | 1.831 |
| C14-N16 | 1.423 |
| N16-C17 | 1.467 |
| C17-C18 | 1.526 |
| C6-C2 | 1.565 |
| C17-C8 | 1.546 |
| C18-C2 | 1.527 |
| C1-H19 | 1.091 |
| C1-H20 | 1.091 |
| C1-H21 | 1.092 |
| C3-H22 | 1.091 |
| C3-H23 | 1.093 |
| C4-H24 | 1.089 |
| C4-H25 | 1.093 |
| C5-H26 | 1.090 |
| C5-H27 | 1.094 |
| C6-H28 | 1.095 |
| C7-H29 | 1.094 |
| C7-H30 | 1.090 |
| C8-H31 | 1.092 |
| C9-H32 | 1.094 |
| C10-H33 | 1.088 |
| C14-H34 | 1.089 |
| N16-H35 | 1.010 |
| C17-H36 | 1.096 |
| C18-H37 | 1.094 |
| C18-H38 | 1.093 |

| angle | value (degrees) |
| --- | --- |
| C1-C2-C3 | 109.8 |
| C1-C2-C6 | 110.8 |
| C1-C2-C18 | 110.6 |
| C3-C2-C6 | 104.6 |
| C3-C2-C18 | 110.9 |
| C6-C2-C18 | 110.0 |
| C2-C3-C4 | 105.1 |
| C3-C4-C5 | 102.2 |
| C4-C5-C6 | 103.5 |
| C5-C6-C7 | 114.5 |
| C5-C6-C2 | 105.6 |
| C7-C6-C2 | 113.0 |
| C6-C7-C8 | 109.8 |
| C7-C8-C9 | 113.2 |

C[C@@]12CCC[C@@H]1CC[C@H](CO[C@]13CCN[C@@H]1C[C@@H]3Cl)N2:

| bond | length (Å) |
| --- | --- |
| C1-C2 | 1.525 |
| C2-C3 | 1.527 |
| C3-C4 | 1.534 |
| C4-C5 | 1.545 |
| C5-C6 | 1.540 |
| C6-C7 | 1.526 |
| C7-C8 | 1.525 |
| C8-C9 | 1.520 |
| C9-C10 | 1.510 |
| C10-O11 | 1.426 |
| O11-C12 | 1.418 |
| C12-C13 | 1.512 |
| C13-C14 | 1.590 |
| C14-N15 | 1.503 |
| N15-C16 | 1.450 |
| C16-C17 | 1.543 |
| C17-C18 | 1.564 |
| C18-Cl19 | 1.772 |
| C9-N20 | 1.459 |
| C6-C2 | 1.537 |
| C16-C12 | 1.519 |
| N20-C2 | 1.469 |
| C18-C12 | 1.555 |
| C1-H21 | 1.090 |
| C1-H22 | 1.092 |
| C1-H23 | 1.091 |
| C3-H24 | 1.093 |
| C3-H25 | 1.092 |
| C4-H26 | 1.089 |
| C4-H27 | 1.087 |
| C5-H28 | 1.089 |
| C5-H29 | 1.090 |
| C6-H30 | 1.094 |
| C7-H31 | 1.092 |
| C7-H32 | 1.093 |
| C8-H33 | 1.093 |
| C8-H34 | 1.092 |
| C9-H35 | 1.100 |
| C10-H36 | 1.092 |
| C10-H37 | 1.095 |
| C13-H38 | 1.089 |
| C13-H39 | 1.087 |
| C14-H40 | 1.088 |
| C14-H41 | 1.087 |
| N15-H42 | 1.014 |
| C16-H43 | 1.094 |
| C17-H44 | 1.085 |
| C17-H45 | 1.085 |
| C18-H46 | 1.086 |
| N20-H47 | 1.014 |

| angle | value (degrees) |
| --- | --- |
| C1-C2-C3 | 112.2 |
| C1-C2-C6 | 113.3 |
| C1-C2-N20 | 113.2 |
| C3-C2-C6 | 102.0 |
| C3-C2-N20 | 107.5 |
| C6-C2-N20 | 107.9 |
| C2-C3-C4 | 105.0 |
| C3-C4-C5 | 105.3 |
| C4-C5-C6 | 106.2 |
| C5-C6-C7 | 114.8 |
| C5-C6-C2 | 104.6 |
| C7-C6-C2 | 113.2 |
| C6-C7-C8 | 111.9 |
| C7-C8-C9 | 110.4 |

C[C@@]12CCC[C@@H]1CC[C@H](CO[C@]13CCN[C@H]1C[C@H]3Cl)N2:

| bond | length (Å) |
| --- | --- |
| C1-C2 | 1.525 |
| C2-C3 | 1.528 |
| C3-C4 | 1.533 |
| C4-C5 | 1.545 |
| C5-C6 | 1.541 |
| C6-C7 | 1.526 |
| C7-C8 | 1.525 |
| C8-C9 | 1.520 |
| C9-C10 | 1.511 |
| C10-O11 | 1.423 |
| O11-C12 | 1.404 |
| C12-C13 | 1.529 |
| C13-C14 | 1.526 |
| C14-N15 | 1.468 |
| N15-C16 | 1.451 |
| C16-C17 | 1.558 |
| C17-C18 | 1.535 |
| C18-Cl19 | 1.777 |
| C9-N20 | 1.457 |
| C6-C2 | 1.537 |
| C16-C12 | 1.562 |
| N20-C2 | 1.469 |
| C18-C12 | 1.538 |
| C1-H21 | 1.092 |
| C1-H22 | 1.090 |
| C1-H23 | 1.091 |
| C3-H24 | 1.092 |
| C3-H25 | 1.093 |
| C4-H26 | 1.089 |
| C4-H27 | 1.088 |
| C5-H28 | 1.089 |
| C5-H29 | 1.090 |
| C6-H30 | 1.094 |
| C7-H31 | 1.094 |
| C7-H32 | 1.092 |
| C8-H33 | 1.092 |
| C8-H34 | 1.093 |
| C9-H35 | 1.101 |
| C10-H36 | 1.094 |
| C10-H37 | 1.094 |
| C13-H38 | 1.088 |
| C13-H39 | 1.087 |
| C14-H40 | 1.088 |
| C14-H41 | 1.096 |
| N15-H42 | 1.012 |
| C16-H43 | 1.088 |
| C17-H44 | 1.088 |
| C17-H45 | 1.087 |
| C18-H46 | 1.086 |
| N20-H47 | 1.014 |

| angle | value (degrees) |
| --- | --- |
| C1-C2-C3 | 112.3 |
| C1-C2-C6 | 113.2 |
| C1-C2-N20 | 113.2 |
| C3-C2-C6 | 102.0 |
| C3-C2-N20 | 107.4 |
| C6-C2-N20 | 108.2 |
| C2-C3-C4 | 104.8 |
| C3-C4-C5 | 105.2 |
| C4-C5-C6 | 106.3 |
| C5-C6-C7 | 114.9 |
| C5-C6-C2 | 104.8 |
| C7-C6-C2 | 113.2 |
| C6-C7-C8 | 111.8 |
| C7-C8-C9 | 110.4 |